Calculated reaction enthalpies from bond strengths (gas phase, 298.15 K, bond dissociation enthalpies in kJ/mol, ±1.9 kJ/mol):

SC1CCNC1 + chlorine, ClCl -> hydrogen chloride, Cl + SC1CCN(Cl)C1
Broken: H-N in SC1CCNC1 385, Cl-Cl in chlorine, ClCl 242
Formed: H-Cl in hydrogen chloride, Cl 431, N-Cl in SC1CCN(Cl)C1 231
ΔH = 627 - 662 = -35 kJ/mol